Tautomeric equilibria (computed, gas phase, 298.15 K, ±1.7 kJ/mol):

tautomer A     tautomer B         ΔH (A to B) (kJ/mol)  ΔG (A to B) (kJ/mol)  B at equilibrium (%)
COc1ccc(O)nn1  COc1ccc(=O)[nH]n1  -20                   -21                   >99
CSc1ccc(S)nn1  CSc1ccc(=S)[nH]n1  -18                   -16                   >99
Cc1ccc(S)nn1   Cc1ccc(=S)[nH]n1   -22                   -18                   >99